**Computed enthalpies of isomers (isolated molecules, 298.15 K)**

C10H9ClO2 (±2 kJ/mol)

isomer: relative enthalpy (kJ/mol)
O=C1O[C@@H](Cl)C[C@@H]1c1ccccc1: 0.0
CC(=O)O/C=C\c1ccc(Cl)cc1: 50.5

C10H10N2O3 (±1 kJ/mol)

N[C@@H]1C(=O)NC(=O)[C@H]1Oc1ccccc1: 0.0
N[C@@H]1C(=O)NC(=O)[C@@H]1Oc1ccccc1: 2.9

C7H15O3P (±2 kJ/mol)

CP(C)[C@@H](CO)CCC(=O)O: 0.0
CCCOC(=O)OCP(C)C: 24.7

C13H25ClN2O (±1.1 kJ/mol)

CC(C)[C@@H]1CC[C@@]2(Cl)C[C@H](NO)C[C@@]2(CN)C1: 0.0
CC(C)[C@@H]1CC[C@@]2(Cl)C[C@@H](NO)C[C@@]2(CN)C1: 2.9
CC(C)[C@@H]1CC[C@@]2(Cl)C[C@@H](NO)C[C@]2(CN)C1: 17.9
CC(C)[C@@H]1CC[C@@]2(Cl)C[C@H](NO)C[C@]2(CN)C1: 20.7

C11H19NS (±1 kJ/mol)

C1C[C@@H]2C[C@@H]3CCS[C@H]3C[C@H]2CN1: 0.0
C1C[C@@H]2C[C@@H]3CCS[C@@H]3C[C@H]2CN1: 1.1
C1C[C@@H]2C[C@@H]3CCS[C@H]3C[C@@H]2CN1: 14.7
C1C[C@@H]2C[C@@H]3CCS[C@@H]3C[C@@H]2CN1: 30.9

C10H11BClF3N4O5 (±1.4 kJ/mol)

O=C(Oc1nccnn1)[C@@H]1CN[C@](Cl)(OC(F)(F)F)[C@H](B(O)O)C1: 0.0
O=C(Oc1nccnn1)[C@@H]1CN[C@@](Cl)(OC(F)(F)F)[C@H](B(O)O)C1: 0.6
O=C(Oc1nccnn1)[C@@H]1CN[C@@](Cl)(OC(F)(F)F)[C@@H](B(O)O)C1: 13.7
O=C(Oc1nccnn1)[C@@H]1CN[C@](Cl)(OC(F)(F)F)[C@@H](B(O)O)C1: 13.7

C15H27ClFN3Si (±1.3 kJ/mol)

CN(C)Nc1cccc(F)c1[C@@](C)(Cl)C[C@@H](N)[Si](C)(C)C: 0.0
CN(C)Nc1cccc(F)c1[C@@](C)(Cl)C[C@H](N)[Si](C)(C)C: 1.2

C3H2ClN3OS (±0.8 kJ/mol)

O/N=C/c1nnsc1Cl: 0.0
O/N=C\c1nnsc1Cl: 8.0